Bonds broken and formed (computed, gas phase, 298.15 K, bond dissociation enthalpies in kJ/mol, machine-learned potential, ±2 kJ/mol)

C=CCCC(CN)C(F)(F)F + chloromethane (CCl) -> C=CCCC + NCC(Cl)C(F)(F)F; broken C-C in C=CCCC(CN)C(F)(F)F 377.7, C-Cl in chloromethane (CCl) 349.7; formed C-C in C=CCCC 375.2, C-Cl in NCC(Cl)C(F)(F)F 347.6; ΔH 727.4 - 722.8 = 4.6 kJ/mol